Calculated reaction enthalpies from bond strengths (gas phase, 298.15 K, bond dissociation enthalpies in kcal/mol, from a machine-learned potential, ±0.5 kcal/mol):

c1coc(C2COCO2)c1 + ClCl -> Clc1ccc(C2COCO2)o1 + Cl; broken C-H in c1coc(C2COCO2)c1 119.9, Cl-Cl in ClCl 57.8; formed C-Cl in Clc1ccc(C2COCO2)o1 101.3, H-Cl in Cl 103.0; ΔH 177.7 - 204.3 = -26.6 kcal/mol